Calculated enthalpies of homolysis (isolated molecules, 298.15 K, machine-learned potential, ±0.5 kcal/mol)

NCc1cc(N)ccn1:

bond,radicals formed,enthalpy of homolysis (kcal/mol)
C-H,NCc1cc(N)[c]cn1 + hydrogen atom ([H]),114.2
C-H,NCc1[c]c(N)ccn1 + hydrogen atom ([H]),113.4
C-H,NCc1cc(N)c[c]n1 + hydrogen atom ([H]),107.1
C-N,NCc1c[c]ccn1 + amino radical ([NH2]),106.0
N-H,[NH]Cc1cc(N)ccn1 + hydrogen atom ([H]),99.5
N-H,[NH]c1ccnc(CN)c1 + hydrogen atom ([H]),96.0
C-C,[CH2]N + Nc1c[c]ncc1,92.5
C-H,N[CH]c1cc(N)ccn1 + hydrogen atom ([H]),77.8
C-N,amino radical ([NH2]) + [CH2]c1cc(N)ccn1,75.8

NCc1cc(S)ccn1:

bond,radicals formed,enthalpy of homolysis (kcal/mol)
C-H,NCc1cc(S)[c]cn1 + hydrogen atom ([H]),114.2
C-H,NCc1[c]c(S)ccn1 + hydrogen atom ([H]),113.0
C-H,NCc1cc(S)c[c]n1 + hydrogen atom ([H]),107.1
N-H,[NH]Cc1cc(S)ccn1 + hydrogen atom ([H]),100.1
C-C,[CH2]N + Sc1c[c]ncc1,92.5
C-S,NCc1c[c]ccn1 + sulfanyl radical ([SH]),87.7
S-H,NCc1cc([S])ccn1 + hydrogen atom ([H]),84.0
C-H,N[CH]c1cc(S)ccn1 + hydrogen atom ([H]),80.6
C-N,amino radical ([NH2]) + [CH2]c1cc(S)ccn1,75.3

NCc1ccnc(F)c1:

bond,radicals formed,enthalpy of homolysis (kcal/mol)
C-F,NCc1c[c]ncc1 + fluorine atom ([F]),126.5
C-H,NCc1[c]cnc(F)c1 + hydrogen atom ([H]),114.9
C-H,NCc1[c]c(F)ncc1 + hydrogen atom ([H]),114.9
C-H,NCc1c[c]nc(F)c1 + hydrogen atom ([H]),108.6
N-H,[NH]Cc1ccnc(F)c1 + hydrogen atom ([H]),100.2
C-C,[CH2]N + Fc1c[c]ccn1,96.2
C-H,N[CH]c1ccnc(F)c1 + hydrogen atom ([H]),79.3
C-N,amino radical ([NH2]) + [CH2]c1ccnc(F)c1,74.5

NCc1ccnc(S)c1:

bond,radicals formed,enthalpy of homolysis (kcal/mol)
C-H,NCc1[c]cnc(S)c1 + hydrogen atom ([H]),113.9
C-H,NCc1[c]c(S)ncc1 + hydrogen atom ([H]),113.5
C-H,NCc1c[c]nc(S)c1 + hydrogen atom ([H]),107.9
N-H,[NH]Cc1ccnc(S)c1 + hydrogen atom ([H]),100.1
C-C,[CH2]N + Sc1c[c]ccn1,95.6
S-H,NCc1ccnc([S])c1 + hydrogen atom ([H]),86.1
C-S,NCc1c[c]ncc1 + sulfanyl radical ([SH]),85.1
C-H,N[CH]c1ccnc(S)c1 + hydrogen atom ([H]),79.3
C-N,amino radical ([NH2]) + [CH2]c1ccnc(S)c1,74.5

Nc1cc(C=O)ccn1:

bond,radicals formed,enthalpy of homolysis (kcal/mol)
C-H,Nc1cc(C=O)[c]cn1 + hydrogen atom ([H]),115.3
C-H,Nc1[c]c(C=O)ccn1 + hydrogen atom ([H]),113.7
C-H,Nc1cc(C=O)c[c]n1 + hydrogen atom ([H]),107.7
C-N,amino radical ([NH2]) + O=Cc1c[c]ncc1,106.0
C-C,Nc1c[c]ccn1 + formyl radical ([CH]=O),97.1
N-H,[NH]c1cc(C=O)ccn1 + hydrogen atom ([H]),95.8
C-H,Nc1cc([C]=O)ccn1 + hydrogen atom ([H]),91.3

Nc1cc(F)ccn1:

bond,radicals formed,enthalpy of homolysis (kcal/mol)
C-F,Nc1c[c]ccn1 + fluorine atom ([F]),126.7
C-H,Nc1cc(F)[c]cn1 + hydrogen atom ([H]),117.0
C-H,Nc1[c]c(F)ccn1 + hydrogen atom ([H]),115.6
C-H,Nc1cc(F)c[c]n1 + hydrogen atom ([H]),107.8
C-N,amino radical ([NH2]) + Fc1c[c]ncc1,105.9
N-H,[NH]c1cc(F)ccn1 + hydrogen atom ([H]),96.3

Nc1cc(S)ccn1:

bond,radicals formed,enthalpy of homolysis (kcal/mol)
C-H,Nc1cc(S)[c]cn1 + hydrogen atom ([H]),114.8
C-H,Nc1[c]c(S)ccn1 + hydrogen atom ([H]),113.2
C-H,Nc1cc(S)c[c]n1 + hydrogen atom ([H]),107.4
C-N,amino radical ([NH2]) + Sc1c[c]ncc1,105.3
N-H,[NH]c1cc(S)ccn1 + hydrogen atom ([H]),95.6
C-S,Nc1c[c]ccn1 + sulfanyl radical ([SH]),88.0
S-H,Nc1cc([S])ccn1 + hydrogen atom ([H]),84.0

Nc1ccnc(C=O)c1:

bond,radicals formed,enthalpy of homolysis (kcal/mol)
C-H,Nc1[c]c(C=O)ncc1 + hydrogen atom ([H]),115.7
C-H,Nc1[c]cnc(C=O)c1 + hydrogen atom ([H]),114.1
C-H,Nc1c[c]nc(C=O)c1 + hydrogen atom ([H]),108.0
C-N,amino radical ([NH2]) + O=Cc1c[c]ccn1,107.0
N-H,[NH]c1ccnc(C=O)c1 + hydrogen atom ([H]),97.2
C-C,Nc1c[c]ncc1 + formyl radical ([CH]=O),94.6
C-H,Nc1ccnc([C]=O)c1 + hydrogen atom ([H]),93.5